Conformers of CCc1cnccc1Br, computed (gas phase, atoms numbered as in the SMILES, hydrogens last, ±0.4 kJ/mol):

| conformer | shape | ΔE (kJ/mol) |
| --- | --- | --- |
| 1 | C1-C2-C3-C4 97° | 0.00 |
| 2 | C1-C2-C3-C4 0° | 3.29 |